**Reaction energies (computed, isolated molecules, 298.15 K, ±0.7 kcal/mol)**

reaction,type,ΔH (kcal/mol),ΔG (kcal/mol)
CCC(=O)S(C)=O + C -> CC + CC(=O)S(C)=O,exchange of groups with methane,3.1,2.2
CCC(=O)S(C)=O + ClCl -> CS(=O)C(=O)CCCl + Cl,chlorination of a saturated carbon,-27.1,-26.0
C[Si](C)(C)C(N)C(=O)NCOC(F)(F)F + ClCl -> C[Si](C)(C)C(N)(Cl)C(=O)NCOC(F)(F)F + Cl,chlorination of a saturated carbon,-29.7,-29.1
C[Si](C)(C)C(N)C(=O)NCOC(F)(F)F + C -> CC(=O)NCOC(F)(F)F + C[Si](C)(C)CN,exchange of groups with methane,11.7,6.6